Computed bond dissociation enthalpies (isolated molecules, 298.15 K, from a machine-learned potential, ±0.02 eV)

**COC(=O)c1cnncc1C(C)C#Cc1cccnc1Cl**

bond	radicals formed	bond dissociation enthalpy (eV)
C-C	[C]#CC(C)c1cnncc1C(=O)OC + Clc1[c]cccn1	6.132
C-H	COC(=O)c1cnncc1C(C)C#Cc1c[c]cnc1Cl + [H] (hydrogen atom)	4.952
C-H	COC(=O)c1cnncc1C(C)C#Cc1[c]ccnc1Cl + [H] (hydrogen atom)	4.928
C-C	C[CH]c1cnncc1C(=O)OC + [C]#Cc1cccnc1Cl	4.807
C-H	COC(=O)c1[c]nncc1C(C)C#Cc1cccnc1Cl + [H] (hydrogen atom)	4.731
C-H	COC(=O)c1cnncc1C(C)C#Cc1cc[c]nc1Cl + [H] (hydrogen atom)	4.711
C-H	COC(=O)c1cnn[c]c1C(C)C#Cc1cccnc1Cl + [H] (hydrogen atom)	4.694
C-C	CO[C]=O + CC(C#Cc1cccnc1Cl)c1[c]cnnc1	4.490
C-H	[CH2]C(C#Cc1cccnc1Cl)c1cnncc1C(=O)OC + [H] (hydrogen atom)	4.463
C-O	C[O] (methoxy radical) + CC(C#Cc1cccnc1Cl)c1cnncc1[C]=O	4.383
C-H	[CH2]OC(=O)c1cnncc1C(C)C#Cc1cccnc1Cl + [H] (hydrogen atom)	4.321
C-Cl	COC(=O)c1cnncc1C(C)C#Cc1[c]nccc1 + [Cl] (chlorine atom)	4.045
C-O	[CH3] (methyl radical) + CC(C#Cc1cccnc1Cl)c1cnncc1C([O])=O	3.869
C-C	COC(=O)c1[c]cnnc1 + C[CH]C#Cc1cccnc1Cl	3.774
C-H	COC(=O)c1cnncc1[C](C)C#Cc1cccnc1Cl + [H] (hydrogen atom)	3.397
C-C	COC(=O)c1cnncc1[CH]C#Cc1cccnc1Cl + [CH3] (methyl radical)	2.907

**CC(=O)c1c(C)cc2ocnc2c1Cc1ccccc1**

bond	radicals formed	bond dissociation enthalpy (eV)
C-H	CC(=O)c1c(C)cc2o[c]nc2c1Cc1ccccc1 + [H] (hydrogen atom)	5.123
C-H	CC(=O)c1c(C)[c]c2ocnc2c1Cc1ccccc1 + [H] (hydrogen atom)	4.983
C-H	CC(=O)c1c(C)cc2ocnc2c1Cc1[c]cccc1 + [H] (hydrogen atom)	4.897
C-H	CC(=O)c1c(C)cc2ocnc2c1Cc1cc[c]cc1 + [H] (hydrogen atom)	4.891
C-H	CC(=O)c1c(C)cc2ocnc2c1Cc1c[c]ccc1 + [H] (hydrogen atom)	4.879
C-C	CC(=O)c1[c]cc2ocnc2c1Cc1ccccc1 + [CH3] (methyl radical)	4.369
C-H	[CH2]C(=O)c1c(C)cc2ocnc2c1Cc1ccccc1 + [H] (hydrogen atom)	4.153
C-C	C[C]=O (acetyl radical) + Cc1[c]c(Cc2ccccc2)c2ncoc2c1	4.113
C-C	[CH2]c1c(C(C)=O)c(C)cc2ocnc12 + [c]1ccccc1 (phenyl radical)	3.989
C-C	CC(=O)c1[c]c2ncoc2cc1C + [CH2]c1ccccc1 (benzyl radical)	3.957
C-H	[CH2]c1cc2ocnc2c(Cc2ccccc2)c1C(C)=O + [H] (hydrogen atom)	3.877
C-H	CC(=O)c1c(C)cc2ocnc2c1[CH]c1ccccc1 + [H] (hydrogen atom)	3.687
C-C	[CH3] (methyl radical) + Cc1cc2ocnc2c(Cc2ccccc2)c1[C]=O	3.538

**C=CCC(C)(C)C(=O)OC**

bond	radicals formed	bond dissociation enthalpy (eV)
C-H	[CH]=CCC(C)(C)C(=O)OC + [H] (hydrogen atom)	4.823
C-H	C=[C]CC(C)(C)C(=O)OC + [H] (hydrogen atom)	4.680
C-H	[CH2]C(C)(CC=C)C(=O)OC + [H] (hydrogen atom)	4.434
C-C	[CH]=C (vinyl radical) + [CH2]C(C)(C)C(=O)OC	4.390
C-O	C=CCC(C)(C)[C]=O + C[O] (methoxy radical)	4.316
C-H	[CH2]OC(=O)C(C)(C)CC=C + [H] (hydrogen atom)	4.307
C-C	C=CC[C](C)C + CO[C]=O	3.939
C-H	C=C[CH]C(C)(C)C(=O)OC + [H] (hydrogen atom)	3.783
C-O	C=CCC(C)(C)C([O])=O + [CH3] (methyl radical)	3.765
C-C	C=CC[C](C)C(=O)OC + [CH3] (methyl radical)	3.493
C-C	[CH2]C=C (allyl radical) + COC(=O)[C](C)C	2.830

**O=C1OC([N+](=O)[O-])CC1CO**

bond	radicals formed	bond dissociation enthalpy (eV)
O-H	[O]CC1CC([N+](=O)[O-])OC1=O + [H] (hydrogen atom)	4.644
C-H	O=C1OC([N+](=O)[O-])[CH]C1CO + [H] (hydrogen atom)	4.375
C-H	O=C1O[C]([N+](=O)[O-])CC1CO + [H] (hydrogen atom)	4.217
C-O	[CH2]C1CC([N+](=O)[O-])OC1=O + [OH] (hydroxyl radical)	4.193
C-H	O=C1OC([N+](=O)[O-])CC1[CH]O + [H] (hydrogen atom)	4.133
C-H	O=C1OC([N+](=O)[O-])C[C]1CO + [H] (hydrogen atom)	4.124
C-C	O=C1[CH]CC([N+](=O)[O-])O1 + [CH2]O	3.668
C-N	O=C1O[CH]CC1CO + O=[N+][O-]	2.562

**CC(C)(C)c1ccc(Cl)nc1**

bond	radicals formed	bond dissociation enthalpy (eV)
C-H	CC(C)(C)c1c[c]c(Cl)nc1 + [H] (hydrogen atom)	4.945
C-H	CC(C)(C)c1[c]cc(Cl)nc1 + [H] (hydrogen atom)	4.825
C-H	CC(C)(C)c1[c]nc(Cl)cc1 + [H] (hydrogen atom)	4.622
C-H	[CH2]C(C)(C)c1ccc(Cl)nc1 + [H] (hydrogen atom)	4.430
C-C	C[C](C)C (tert-butyl radical) + Clc1cc[c]cn1	4.350
C-Cl	CC(C)(C)c1cc[c]nc1 + [Cl] (chlorine atom)	4.039
C-C	[CH3] (methyl radical) + C[C](C)c1ccc(Cl)nc1	3.297

**C#Cc1cc(C=Nc2nncs2)ccc1SC(=O)Nc1ccc[nH]1**

bond	radicals formed	bond dissociation enthalpy (eV)
C-C	[C]#C + O=C(Nc1ccc[nH]1)Sc1[c]cc(C=Nc2nncs2)cc1	6.096
C-H	[C]#Cc1cc(C=Nc2nncs2)ccc1SC(=O)Nc1ccc[nH]1 + [H] (hydrogen atom)	5.709
C-H	C#Cc1cc(C=Nc2nncs2)ccc1SC(=O)Nc1cc[c][nH]1 + [H] (hydrogen atom)	5.243
C-H	C#Cc1cc(C=Nc2nncs2)ccc1SC(=O)Nc1[c]cc[nH]1 + [H] (hydrogen atom)	5.207
C-H	C#Cc1cc(C=Nc2nncs2)ccc1SC(=O)Nc1c[c]c[nH]1 + [H] (hydrogen atom)	5.192
C-N	C#Cc1cc(C=Nc2nncs2)ccc1SC([NH])=O + [c]1ccc[nH]1	5.121
C-H	C#Cc1[c]c(C=Nc2nncs2)ccc1SC(=O)Nc1ccc[nH]1 + [H] (hydrogen atom)	4.973
C-H	C#Cc1cc(C=Nc2nncs2)[c]cc1SC(=O)Nc1ccc[nH]1 + [H] (hydrogen atom)	4.941
C-H	C#Cc1cc(C=Nc2nncs2)c[c]c1SC(=O)Nc1ccc[nH]1 + [H] (hydrogen atom)	4.938
C-H	C#Cc1cc(C=Nc2nn[c]s2)ccc1SC(=O)Nc1ccc[nH]1 + [H] (hydrogen atom)	4.908
C-C	C#Cc1c[c]ccc1SC(=O)Nc1ccc[nH]1 + [CH]=Nc1nncs1	4.866
C-H	C#Cc1cc([C]=Nc2nncs2)ccc1SC(=O)Nc1ccc[nH]1 + [H] (hydrogen atom)	4.448
C-N	C#Cc1cc(C=[N])ccc1SC(=O)Nc1ccc[nH]1 + [c]1nncs1	4.164
C-S	C#Cc1[c]ccc(C=Nc2nncs2)c1 + O=C([S])Nc1ccc[nH]1	3.891
N-H	C#Cc1cc(C=Nc2nncs2)ccc1SC(=O)NC1=CC=C[N]1 + [H] (hydrogen atom)	3.699
N-H	C#Cc1cc(C=Nc2nncs2)ccc1SC(=O)[N]c1ccc[nH]1 + [H] (hydrogen atom)	3.458
C-N	C#Cc1cc(C=Nc2nncs2)ccc1S[C]=O + [NH]c1ccc[nH]1	2.999
C-S	C#Cc1cc(C=Nc2nncs2)ccc1[S] + O=[C]Nc1ccc[nH]1	2.992

**C#CCOC(=O)CS**

bond	radicals formed	bond dissociation enthalpy (eV)
C-H	[C]#CCOC(=O)CS + [H] (hydrogen atom)	5.805
C-C	[C]#C + [CH2]OC(=O)CS	5.252
C-O	C#CC[O] + O=[C]CS	4.292
S-H	C#CCOC(=O)C[S] + [H] (hydrogen atom)	3.805
C-H	C#C[CH]OC(=O)CS + [H] (hydrogen atom)	3.802
C-C	C#CCO[C]=O + [CH2]S	3.718
C-H	C#CCOC(=O)[CH]S + [H] (hydrogen atom)	3.637
C-O	C#C[CH2] + [O]C(=O)CS	3.233
C-S	C#CCOC([CH2])=O + [SH] (sulfanyl radical)	2.988

**N=C(O)CBr**

bond	radicals formed	bond dissociation enthalpy (eV)
C-O	N=[C]CBr + [OH] (hydroxyl radical)	4.735
O-H	N=C([O])CBr + [H] (hydrogen atom)	4.470
N-H	[N]=C(O)CBr + [H] (hydrogen atom)	4.431
C-C	N=[C]O + [CH2]Br	4.040
C-H	N=C(O)[CH]Br + [H] (hydrogen atom)	4.010
C-Br	[CH2]C(=N)O + [Br] (bromine atom)	2.700